**Enthalpies of isomers (computed, isolated molecules, 298.15 K, from a machine-learned potential, ±0.2 kcal/mol)**

C6H10O3S:

isomer: ΔH relative to the lowest isomer listed (kcal/mol)
CC(=O)C[C@H]1O[C@@H]1[S@](C)=O: 1.2
CC(=O)C[C@H]1O[C@@H]1[S@@](C)=O: 0.7
CC(=O)C[C@H]1O[C@H]1[S@@](C)=O: 0.1
CC(=O)C[C@H]1O[C@H]1[S@](C)=O: 0.0

C13H15ClO4:

COc1cccc(OC(=O)[C@H]2CCC[C@]2(O)Cl)c1: 0.5
COc1cccc(OC(=O)[C@H]2CCC[C@@]2(O)Cl)c1: 0.0

C11H14NO2P:

CP(C)/C=C\C(=O)OCc1ccncc1: 1.5
CP(C)/C=C/C(=O)OCc1ccncc1: 0.0

C4H6ClNO:

CC(=O)N/C=C/Cl: 4.1
CC(=O)N/C=C\Cl: 0.0